# Computed bonds broken and formed (isolated molecules, 298.15 K, bond dissociation enthalpies in kJ/mol, ±2 kJ/mol)

COc1cscc1C(F)(F)F + CCl -> CCOc1cscc1C(F)(F)F + Cl
Broken: C-H in COc1cscc1C(F)(F)F 412.9, C-Cl in CCl 349.7
Formed: C-C in CCOc1cscc1C(F)(F)F 377.2, H-Cl in Cl 431.1
ΔH = 762.6 - 808.3 = -45.7 kJ/mol

COC(C)CO + OO -> O + COC(C)C(O)O
Broken: H-C in COC(C)CO 398.4, O-O in OO 209.5
Formed: H-O in O 496.4, C-O in COC(C)C(O)O 414.7
ΔH = 607.9 - 911.1 = -303.2 kJ/mol

OC(O)Cl + CCl -> CO + OC(Cl)Cl
Broken: O-C in OC(O)Cl 415.3, C-Cl in CCl 349.7
Formed: O-C in CO 384.1, C-Cl in OC(Cl)Cl 331.4
ΔH = 765.0 - 715.5 = 49.5 kJ/mol

C[N+]([O-])=COc1ccccc1 + OO -> C[N+]([O-])=CO + OOc1ccccc1
Broken: C-O in C[N+]([O-])=COc1ccccc1 337.9, O-O in OO 209.5
Formed: C-O in C[N+]([O-])=CO 510.0, O-O in OOc1ccccc1 94.9
ΔH = 547.4 - 604.9 = -57.5 kJ/mol

CC(=O)OC(C#N)Cc1ccc(N)cc1 + N -> CC(=O)OC(C#N)CN + Nc1ccccc1
Broken: C-C in CC(=O)OC(C#N)Cc1ccc(N)cc1 446.1, N-H in N 448.6
Formed: C-N in CC(=O)OC(C#N)CN 371.2, C-H in Nc1ccccc1 475.5
ΔH = 894.7 - 846.7 = 48.0 kJ/mol

Cc1cccnc1N + C -> CCc1cccnc1N + [H][H]
Broken: C-H in Cc1cccnc1N 374.2, C-H in C 438.0
Formed: C-C in CCc1cccnc1N 320.7, H-H in [H][H] 435.4
ΔH = 812.2 - 756.1 = 56.1 kJ/mol